# Geometry, computed (gas phase, Å, at the energy minimum)

24
C10H12OS
H -2.635 -1.864 0.280
C -1.535 1.493 -1.520
H 3.175 0.079 0.787
C 1.270 -0.368 -0.006
O -0.852 2.323 -2.063
S -1.404 1.200 1.695
H -2.513 0.675 3.799
C -2.384 -1.017 0.902
H -2.630 1.616 -1.440
C 2.764 -0.474 -0.062
H -1.440 -0.587 -1.532
H 3.041 -0.545 -2.209
H 4.484 -0.093 -1.306
C -1.007 0.204 -0.903
H 3.041 -1.517 0.112
C -2.349 0.302 2.803
C 0.493 0.122 -0.972
H 3.180 1.072 -1.522
C -1.611 0.020 0.457
H -3.416 -1.573 2.783
C -2.806 -0.860 2.251
C 3.402 0.019 -1.350
H 0.926 0.494 -1.892
H 0.806 -0.719 0.910

Structure: CC/C=C/[C@H](C=O)c1cccs1